Conformers (computed, isolated molecules, atoms numbered as in the SMILES, hydrogens last, machine-learned potential, ±0.4 kJ/mol)

COC(=O)c1ccnc(B(O)O)n1

conformer: shape | energy above the lowest (kJ/mol)
- 1: C1-O2-C3-O4 0°; O2-C3-C5-C6 -180°; N8-C9-B10-O11 0°; C9-B10-O11-H19 0°; C9-B10-O12-H20 0° | 0.0
- 2: C1-O2-C3-O4 0°; O2-C3-C5-C6 2°; N8-C9-B10-O11 -180°; C9-B10-O11-H19 0°; C9-B10-O12-H20 0° | 4.6
- 3: C1-O2-C3-O4 0°; O2-C3-C5-C6 -180°; N8-C9-B10-O11 0°; C9-B10-O11-H19 0°; C9-B10-O12-H20 -180°; hydrogen bond O11-H···N8 2.23 Å | 9.9

COC(=O)c1ccnc(CC(=O)O)n1

- 1: C1-O2-C3-O4 0°; O2-C3-C5-C6 178°; N8-C9-C10-C11 -142°; C9-C10-C11-O12 147°; C10-C11-O13-H22 9°; hydrogen bond O13-H···N14 1.80 Å | 0.0
- 2: C1-O2-C3-O4 0°; O2-C3-C5-C6 179°; N8-C9-C10-C11 -90°; C9-C10-C11-O12 1°; C10-C11-O13-H22 -180° | 2.6
- 3: C1-O2-C3-O4 0°; O2-C3-C5-C6 -2°; N8-C9-C10-C11 -138°; C9-C10-C11-O12 145°; C10-C11-O13-H22 7°; hydrogen bond O13-H···N14 1.83 Å | 4.8
- 4: C1-O2-C3-O4 0°; O2-C3-C5-C6 180°; N8-C9-C10-C11 -118°; C9-C10-C11-O12 -142°; C10-C11-O13-H22 179° | 5.7
- 5: C1-O2-C3-O4 0°; O2-C3-C5-C6 -180°; N8-C9-C10-C11 62°; C9-C10-C11-O12 -142°; C10-C11-O13-H22 178° | 5.8

COC(=O)c1ccnc(N(C)C)n1

- 1: C1-O2-C3-O4 0°; O2-C3-C5-C6 179°; N8-C9-N10-C11 168° | 0.0
- 2: C1-O2-C3-O4 0°; O2-C3-C5-C6 -2°; N8-C9-N10-C11 169° | 3.5
- 3: C1-O2-C3-O4 0°; O2-C3-C5-C6 5°; N8-C9-N10-C11 -168° | 3.7
- 4: C1-O2-C3-O4 -168°; O2-C3-C5-C6 -138°; N8-C9-N10-C11 -13° | 31.6

COC(=O)c1ccnc(OC)n1

- 1: C1-O2-C3-O4 0°; O2-C3-C5-C6 -180°; N8-C9-O10-C11 -180° | 0.0
- 2: C1-O2-C3-O4 0°; O2-C3-C5-C6 -180°; N8-C9-O10-C11 0° | 1.5
- 3: C1-O2-C3-O4 0°; O2-C3-C5-C6 0°; N8-C9-O10-C11 -180° | 3.4
- 4: C1-O2-C3-O4 0°; O2-C3-C5-C6 1°; N8-C9-O10-C11 0° | 7.3
- 5: C1-O2-C3-O4 -168°; O2-C3-C5-C6 -144°; N8-C9-O10-C11 -1° | 30.9

COC(=O)c1ccncn1

- 1: C1-O2-C3-O4 0°; O2-C3-C5-C6 -180° | 0.0
- 2: C1-O2-C3-O4 0°; O2-C3-C5-C6 -1° | 5.4
- 3: C1-O2-C3-O4 167°; O2-C3-C5-C6 143° | 31.6

COC(=O)c1nccc(-c2ccc(C#N)cc2)n1

- 1: C1-O2-C3-O4 0°; O2-C3-C5-N6 -11°; C8-C9-C10-C11 21° | 0.0
- 2: C1-O2-C3-O4 0°; O2-C3-C5-N6 -178°; C8-C9-C10-C11 161° | 1.3